# Vibrations (calculated, gas phase, harmonic)

## N[C@@H]1C(=O)NC(=O)[C@@H]1c1ccc(Cl)cc1, C10H9ClN2O2

Vibrational wavenumbers, cm⁻¹: 29, 41, 66, 121, 141, 163, 225, 256, 274, 320, 335, 374, 404, 413, 456, 516, 557, 591, 639, 642, 654, 674, 724, 747, 768, 803, 834, 839, 884, 921, 937, 962, 980, 1015, 1037, 1122, 1128, 1152, 1175, 1207, 1218, 1238, 1252, 1294, 1320, 1327, 1347, 1351, 1370, 1420, 1440, 1533, 1620, 1646, 1664, 1806, 1848, 3038, 3107, 3184, 3193, 3214, 3215, 3499, 3583, 3612
Zero-point energy: 113.6 kcal/mol
Entropy at 298.15 K (vibrations below 60 cm^-1 counted as 60): 474.8 J/(mol K)
Rotational constants (GHz): 1.098, 0.293, 0.274

## CC#C/C(O)=C\C(=O)CC#N, C8H7NO2

Vibrational wavenumbers, cm⁻¹: 30, 64, 84, 90, 129, 164, 180, 218, 301, 331, 354, 360, 400, 431, 473, 524, 616, 646, 652, 734, 856, 898, 952, 964, 1052, 1057, 1078, 1191, 1211, 1273, 1303, 1328, 1413, 1423, 1460, 1484, 1487, 1680, 1715, 2296, 2298, 3049, 3078, 3129, 3133, 3138, 3202, 3832
Zero-point energy: 82.6 kcal/mol
Entropy at 298.15 K (vibrations below 60 cm^-1 counted as 60): 451.4 J/(mol K)
Rotational constants (GHz): 1.249, 0.990, 0.600

## CC(C)CCc1cccc(C#N)c1, C12H15N

Vibrational wavenumbers, cm⁻¹: 20, 48, 62, 130, 142, 170, 201, 230, 248, 295, 357, 373, 386, 414, 450, 461, 495, 544, 563, 636, 705, 720, 774, 813, 859, 904, 925, 931, 933, 940, 973, 996, 1001, 1016, 1040, 1102, 1135, 1150, 1174, 1189, 1200, 1221, 1265, 1272, 1315, 1342, 1346, 1362, 1381, 1400, 1407, 1423, 1466, 1482, 1492, 1500, 1503, 1512, 1519, 1522, 1630, 1652, 2281, 3014, 3021, 3026, 3030, 3045, 3060, 3094, 3098, 3103, 3111, 3115, 3175, 3190, 3199, 3215
Zero-point energy: 150.8 kcal/mol
Entropy at 298.15 K (vibrations below 60 cm^-1 counted as 60): 470.5 J/(mol K)
Rotational constants (GHz): 1.214, 0.464, 0.391